Relaxed molecules: calculated positions (Å); atoms in the order of the SMILES, hydrogens last

## N#C/C=C/C=C/C=C/C#N

atom x y z
N1 -0.82 -0.02 -5.32
C2 -0.92 0.22 -4.20
C3 -1.06 0.54 -2.81
C4 -0.27 -0.02 -1.88
C5 -0.39 0.28 -0.47
C6 0.40 -0.28 0.47
C7 0.28 0.03 1.87
C8 1.06 -0.54 2.81
C9 0.92 -0.23 4.20
N10 0.81 0.02 5.32
H11 -1.83 1.25 -2.55
H12 0.49 -0.73 -2.18
H13 -1.15 0.99 -0.17
H14 1.16 -0.99 0.17
H15 -0.48 0.74 2.17
H16 1.82 -1.26 2.55

Bonds of each atom but hydrogen, with their lengths:
N1: C2 1.15
C2: N1 1.15, C3 1.43
C3: C2 1.43, C4 1.34, H11 1.08
C4: C3 1.34, C5 1.45, H12 1.08
C5: C4 1.45, C6 1.35, H13 1.08
C6: C5 1.35, C7 1.44, H14 1.08
C7: C6 1.44, C8 1.35, H15 1.08
C8: C7 1.35, C9 1.43, H16 1.08
C9: C8 1.43, N10 1.15
N10: C9 1.15

Double bonds: C3=C4, C5=C6, C7=C8
Triple bonds: N1#C2, C9#N10

Angles: N1–C2–C3 179°, C2–C3–C4 121°, C3–C4–C5 123°, C4–C5–C6 123°, C5–C6–C7 123°, C6–C7–C8 123°, C7–C8–C9 122°, C8–C9–N10 180°

## C#CCCSC

atom x y z
C1 -0.69 -1.82 -2.66
C2 -0.12 -1.23 -1.78
C3 0.54 -0.52 -0.68
C4 -0.27 -0.64 0.62
S5 0.50 0.19 2.02
C6 0.20 1.91 1.56
H7 -1.18 -2.34 -3.44
H8 1.54 -0.93 -0.52
H9 0.66 0.53 -0.95
H10 -0.35 -1.69 0.90
H11 -1.28 -0.26 0.48
H12 0.76 2.19 0.67
H13 0.55 2.52 2.39
H14 -0.86 2.08 1.41

Bonds of each atom but hydrogen, with their lengths:
C1: C2 1.20, H7 1.06
C2: C1 1.20, C3 1.47
C3: C2 1.47, C4 1.54, H8 1.09, H9 1.09
C4: C3 1.54, S5 1.80, H10 1.09, H11 1.09
S5: C4 1.80, C6 1.81
C6: S5 1.81, H12 1.09, H13 1.09, H14 1.08

Triple bond: C1#C2

Angles: C1–C2–C3 178°, C2–C3–C4 111°, C3–C4–S5 113°, C4–S5–C6 100°